Conformers (computed, isolated molecules, atoms numbered as in the SMILES, hydrogens last, from a machine-learned potential, ±0.4 kJ/mol):

C[Si](C)(C)[C@@H]1C[C@@H]2CCC[C@H]2C[C@@H]1/N=C/c1cccnc1:

conformer,shape,ΔE (kJ/mol)
1,C1-Si2-C5-C6 49°; C12-C13-N14-C15 109°; N14-C15-C16-C17 0°; Si2 on C5 equatorial; C8 on C7 equatorial; C10 on C11 equatorial; N14 on C13 axial,0.0
2,C1-Si2-C5-C6 -70°; C12-C13-N14-C15 108°; N14-C15-C16-C17 179°; Si2 on C5 equatorial; C8 on C7 equatorial; C10 on C11 equatorial; N14 on C13 axial,3.1

C[Si](C)(C)[C@@H]1C[C@@H]2CCC[C@H]2C[C@@H]1/N=C\c1cccnc1:

conformer,shape,ΔE (kJ/mol)
1,C1-Si2-C5-C6 -71°; C12-C13-N14-C15 105°; N14-C15-C16-C17 -40°; Si2 on C5 equatorial; C8 on C7 equatorial; C10 on C11 equatorial; N14 on C13 axial,0.0
2,C1-Si2-C5-C6 48°; C12-C13-N14-C15 105°; N14-C15-C16-C17 141°; Si2 on C5 equatorial; C8 on C7 equatorial; C10 on C11 equatorial; N14 on C13 axial,0.2